Geometry (computed, gas phase, Å, at the energy minimum):

Nc1cc(O)ccn1, C5H6N2O:

14
Nc1cc(O)ccn1 C5H6N2O
H 3.077 -0.059 -0.763
C -1.040 -0.400 0.359
H 0.445 -1.972 0.551
C 0.239 -0.956 0.247
H -0.609 2.584 -0.825
C 1.244 -0.169 -0.278
C -0.344 1.578 -0.526
N -1.338 0.847 -0.015
H 1.720 1.780 -1.096
N -2.093 -1.156 0.832
H -2.884 -0.603 1.114
O 2.484 -0.710 -0.380
C 0.957 1.136 -0.682
H -1.859 -1.900 1.465

Rotational constants (GHz): 4.001, 1.860, 1.271

C=CCNC(=O)NC(C)C, C7H14N2O:

24
C=CCNC(=O)NC(C)C C7H14N2O
H 2.304 -0.832 -0.662
C 1.973 1.897 -0.350
C -2.240 -0.150 1.192
H 0.778 1.404 -2.064
O -1.207 -0.079 -2.243
H -1.475 -0.636 3.194
C -1.405 -0.948 2.158
H -0.046 -2.498 2.569
H -3.292 -0.277 1.453
H 1.399 2.790 -0.109
H -2.898 -0.805 -0.705
H 1.323 -0.997 -2.131
N -2.080 -0.524 -0.195
H 2.862 2.192 -0.906
C -0.617 -1.967 1.822
H 2.807 -0.037 -2.158
N -0.042 0.564 -0.388
C -1.106 -0.016 -1.028
C 1.143 0.919 -1.161
H 0.130 0.260 0.558
H -0.539 -2.292 0.794
H 2.304 1.437 0.584
C 1.944 -0.315 -1.554
H -2.019 0.913 1.327

Rotational constants (GHz): 1.794, 0.872, 0.736

COc1ccc(CN(C)/C=C/[N+](=O)[O-])cc1, C11H14N2O3:

30
COc1ccc(CN(C)/C=C/[N+](=O)[O-])cc1 C11H14N2O3
C -0.687 1.778 -0.729
O 2.806 2.931 -0.723
N -0.546 -4.368 2.266
C -1.820 -0.072 0.553
H -0.315 -1.939 -1.311
H -0.553 -4.078 0.185
H -1.849 -2.834 -1.304
H 0.719 -0.312 1.522
H -1.820 -1.124 -1.762
C 0.629 0.489 0.798
C -0.798 -3.579 1.104
C 0.431 2.541 -1.070
C 2.745 3.977 -1.674
C 1.747 1.230 0.471
C -1.296 -2.332 1.261
H -2.682 0.288 -0.011
H 2.707 1.032 0.926
H -1.455 -1.978 2.271
H -1.635 1.997 -1.204
H 0.332 3.332 -1.797
N -1.637 -1.488 0.270
C -0.609 0.754 0.203
C -1.386 -1.869 -1.102
H 3.751 4.375 -1.744
H 2.432 3.603 -2.650
H -2.058 0.016 1.613
O -0.786 -3.906 3.381
H 2.063 4.764 -1.350
O -0.084 -5.490 2.073
C 1.653 2.263 -0.468

Rotational constants (GHz): 1.206, 0.202, 0.187